**Reaction energies (computed, isolated molecules, 298.15 K, ±0.6 to 1.2 kcal/mol)**

reaction: heat of reaction (kcal/mol) | Gibbs energy of reaction (kcal/mol)
CS(=O)(=O)CC(=O)C=CCBr + water, O = CS(=O)(=O)CC(=O)CC(O)CBr: -11.8 | 0.0
CS(=O)(=O)CC(=O)C=CCBr + hydrogen chloride, Cl = CS(=O)(=O)CC(=O)C(Cl)CCBr: -12.3 | -1.0
C=CN(NC(C)=O)C(=O)O + hydrogen, [H][H] = CCN(NC(C)=O)C(=O)O: -27.9 | -20.0
C=CN(NC(C)=O)C(=O)O + 1,3-butadiene, C=CC=C = CC(=O)NN(C(=O)O)C1CC=CCC1: -38.1 | -23.5
Cn1cnc2c(CC#CC3CCC3)cc(C[N+](=O)[O-])c(B(O)O)c21 + hydrogen, [H][H] = CCC(C)C#CCc1cc(C[N+](=O)[O-])c(B(O)O)c2c1ncn2C: -27.4 | -20.6
Cn1cnc2c(CC#CC3CCC3)cc(C[N+](=O)[O-])c(B(O)O)c21 + methane, C = propynylcyclobutane, CC#CC1CCC1 + Cc1cc(C[N+](=O)[O-])c(B(O)O)c2c1ncn2C: 5.2 | 0.0
NC1CNCNC1 + chlorine, ClCl = NC1CNC(Cl)NC1 + hydrogen chloride, Cl: -34.3 | -34.0
NC1CNCNC1 + chlorine, ClCl = NC1(Cl)CNCNC1 + hydrogen chloride, Cl: -38.2 | -37.4
CN(C)CC=NCBr + chlorine, ClCl = CN(CCl)CC=NCBr + hydrogen chloride, Cl: -33.7 | -33.1
CN(C)CC=NCBr + ammonia, N = CN(C)CC=NCN + hydrogen bromide, Br: 1.3 | 1.8
CS(=O)(=O)COC(=O)CCc1ccccc1 + nitric acid, O[N+](=O)[O-] = CS(=O)(=O)COC(=O)CCc1cccc([N+](=O)[O-])c1 + water, O: -30.4 | -28.6
CS(=O)(=O)COC(=O)CCc1ccccc1 + chlorine, ClCl = CS(=O)(=O)COC(=O)CCc1ccccc1Cl + hydrogen chloride, Cl: -29.3 | -28.7
CSCNC(=O)NCc1ccccc1 + hydrogen peroxide, OO = CS(=O)CNC(=O)NCc1ccccc1 + water, O: -51.9 | -50.0
CSCNC(=O)NCc1ccccc1 + nitric acid, O[N+](=O)[O-] = CSCNC(=O)NCc1cccc([N+](=O)[O-])c1 + water, O: -30.7 | -28.9